**Conformers of CC(=O)Nc1ccc(/N=C/[C@H]2CS[C@@H]3CCCS[C@H]23)cc1, computed (isolated molecules, atoms numbered as in the SMILES, hydrogens last, from a machine-learned potential, ±0.004 eV)**

conformer	shape	ΔE (eV)
1	C1-C2-N4-C5 -176°; C2-N4-C5-C6 173°; C7-C8-N9-C10 -142°; N9-C10-C11-C12 -5°; S13 on C14 equatorial; C11 on C19 axial	0.000
2	C1-C2-N4-C5 -178°; C2-N4-C5-C6 -2°; C7-C8-N9-C10 -141°; N9-C10-C11-C12 -7°; S13 on C14 equatorial; C11 on C19 axial	0.003
3	C1-C2-N4-C5 -177°; C2-N4-C5-C6 178°; C7-C8-N9-C10 42°; N9-C10-C11-C12 -5°; S13 on C14 equatorial; C11 on C19 axial	0.004
4	C1-C2-N4-C5 -178°; C2-N4-C5-C6 -4°; C7-C8-N9-C10 42°; N9-C10-C11-C12 -133°; S13 on C14 axial; C11 on C19 equatorial	0.015
5	C1-C2-N4-C5 -177°; C2-N4-C5-C6 178°; C7-C8-N9-C10 -44°; N9-C10-C11-C12 114°	0.147